## Tautomeric equilibria (calculated, isolated molecules, 298.15 K, ±0.02 eV)

tautomer A               tautomer B               ΔH (A to B) (eV)  ΔG (A to B) (eV)
N#Cc1cnn[nH]1            N#Cc1cn[nH]n1            -0.195            -0.191
N#Cc1cnn[nH]1            N#Cc1c[nH]nn1            -0.060            -0.058
CC(=O)CC(=NO)OC(C)=O     C=C(O)CC(N=O)OC(C)=O     1.118             1.140
CC(=O)CC(=NO)OC(C)=O     C=C(O)OC(CC(C)=O)N=O     1.788             1.816
CC(=O)CC(=NO)OC(C)=O     C=C(O)OC(CC(C)=O)=NO     1.002             1.048
CC(=O)CC(=NO)OC(C)=O     CC(=O)C=C(NO)OC(C)=O     0.304             0.319
CC(=O)NCC(C)C            C=C(O)NCC(C)C            1.081             1.121
CC(=O)NCC(C)C            CC(O)=NCC(C)C            0.564             0.582
CCc1cc2ccc(C(C)=O)cc2o1  C=C(O)c1ccc2cc(CC)oc2c1  0.562             0.576
COC(=O)CCCCCC(C)=O       COC(O)=CCCCCC(C)=O       1.153             1.149
COC(=O)CCCCCC(C)=O       C=C(O)CCCCCC(=O)OC       0.512             0.571
COC(=O)CCCCCC(C)=O       COC(O)=CCCCC=C(C)O       1.582             1.559
COC(=O)CCCCCC(C)=O       COC(=O)CCCCC=C(C)O       0.355             0.394
Fc1ccc(-c2cc[nH]n2)cc1   Fc1ccc(-c2ccn[nH]2)cc1   0.051             0.045